Reaction energies (computed, isolated molecules, 298.15 K, ±0.6 kcal/mol)

reaction: type, reaction enthalpy (kcal/mol)
CS(=O)(=O)C(=O)C1CC1 + chlorine (ClCl) ⇌ CS(=O)(=O)C(=O)C1CC1Cl + hydrogen chloride (Cl): chlorination of a saturated carbon, -26.0
CS(=O)(=O)C(=O)C1CC1 + hydrogen ([H][H]) ⇌ CC(C)C(=O)S(C)(=O)=O: opening of the three-membered ring with hydrogen, -35.1
CS(=O)(=O)C(=O)C1CC1 + chlorine (ClCl) ⇌ O=C(C1CC1)S(=O)(=O)CCl + hydrogen chloride (Cl): chlorination of a saturated carbon, -21.5
CS(=O)(=O)C(=O)C1CC1 + methane (C) ⇌ methylcyclopropane (CC1CC1) + CS(=O)(=O)C=O: exchange of groups with methane, 15.4
CS(=O)(=O)C(=O)C1CC1 + hydrogen ([H][H]) ⇌ CCCC(=O)S(C)(=O)=O: opening of the three-membered ring with hydrogen, -34.2
CSC(=O)C1CC1 + chlorine (ClCl) ⇌ CSC(=O)C1(Cl)CC1 + hydrogen chloride (Cl): chlorination of a saturated carbon, -26.6
CSC(=O)C1CC1 + hydrogen ([H][H]) ⇌ CCCC(=O)SC: opening of the three-membered ring with hydrogen, -33.9
CSC(=O)C1CC1 + methane (C) ⇌ methylcyclopropane (CC1CC1) + CSC=O: exchange of groups with methane, 12.6
CSC(=O)C1CC1 + chlorine (ClCl) ⇌ CSC(=O)C1CC1Cl + hydrogen chloride (Cl): chlorination of a saturated carbon, -27.2
CSC(=O)C1CC1 + hydrogen peroxide (OO) ⇌ CS(=O)C(=O)C1CC1 + water (O): oxidation of the sulfur atom with hydrogen peroxide, -41.3
CSC(=O)C1CC1 + hydrogen ([H][H]) ⇌ CSC(=O)C(C)C: opening of the three-membered ring with hydrogen, -35.2
C[Si](C)(C)C(=O)C1CC1 + methanol (CO) ⇌ COC(O)(C1CC1)[Si](C)(C)C: addition of methanol to the carbonyl group, -7.1
C[Si](C)(C)C(=O)C1CC1 + hydroxylamine (NO) ⇌ C[Si](C)(C)C(=NO)C1CC1 + water (O): oxime formation, -14.0
C[Si](C)(C)C(=O)C1CC1 + water (O) ⇌ C[Si](C)(C)C(O)(O)C1CC1: hydration of the carbonyl group, -4.0
C[Si](C)(C)C(=O)C1CC1 + hydrogen ([H][H]) ⇌ C[Si](C)(C)C(O)C1CC1: hydrogenation of the C=O bond, -15.3
C[Si](C)(C)C(=O)C1CC1 + hydrogen cyanide (C#N) ⇌ C[Si](C)(C)C(O)(C#N)C1CC1: addition of hydrogen cyanide to the carbonyl group, -15.2
C[Si](C)(C)C(=O)C1CC1 + chlorine (ClCl) ⇌ C[Si](C)(C)C(=O)C1CC1Cl + hydrogen chloride (Cl): chlorination of a saturated carbon, -27.9
C[Si](C)(C)C(=O)C1CC1 + hydrogen ([H][H]) ⇌ CC(C)C(=O)[Si](C)(C)C: opening of the three-membered ring with hydrogen, -34.6
C[Si](C)(C)C(=O)C1CC1 + methylamine (CN) ⇌ CN=C(C1CC1)[Si](C)(C)C + water (O): imine formation with methylamine, 0.0